Computed geometry (isolated molecules, Å, at the energy minimum)

45
C13H21N5O4S2
H -4.3236 -0.2978 -0.2789
O -3.7325 0.6599 2.7648
O -0.0460 1.2365 -2.1273
C 0.8937 -1.8858 -0.4731
H -1.5042 -1.4855 -0.1572
S -3.1990 0.5565 1.4427
N -4.0823 -0.5896 0.6573
H 0.3558 -2.7721 -0.1443
H 1.9446 -2.0156 -0.2138
S 0.7335 -1.8659 -2.2967
O 0.6655 -1.1847 3.3620
C 1.7500 2.7713 -0.3579
O -3.0807 1.6994 0.5943
H 2.6217 3.1056 0.2015
H 1.6655 0.8593 -4.3215
N 0.3987 -0.7136 0.2051
N 1.5207 -3.1337 2.7733
C 1.1929 0.4363 -0.1839
C -1.6207 -1.3743 2.5192
N 1.0272 0.1844 -3.9189
C 1.5949 -0.2990 -2.6660
C 0.8968 1.7808 0.4706
C 2.1816 2.0085 -1.6362
H 2.2270 0.1706 0.0696
C -1.5844 -0.1889 1.5530
H -1.0338 0.1521 -3.5524
H 3.2166 1.6709 -1.5551
H -0.9836 0.6170 1.9792
H 2.0913 2.6152 -2.5356
H 1.1681 3.6537 -0.6107
H -0.1598 2.0251 0.3655
C -1.0536 -0.5441 0.1597
H -2.2462 -2.1675 2.1119
H 2.6664 -0.4637 -2.7612
H 2.6605 -1.6444 3.7670
C -0.2702 -1.9410 2.7341
C 1.2398 0.8036 -1.6747
H -1.3458 0.2193 -0.5603
H -4.8894 -0.8572 1.2022
C 1.7454 -1.9979 3.3295
H 1.1509 1.7862 1.5298
N 0.1724 -3.0995 2.3835
H -2.0396 -1.0549 3.4726
H -0.3903 1.7188 -4.1210
C -0.1958 0.8451 -3.5013
SMILES: NS(=O)(=O)[C@@H](Cc1nnco1)CN1CS[C@H]2NCO[C@]23CCC[C@@H]13

17
C6H6N2O2S
H 2.0591 -2.1717 -0.7643
N -1.0901 -0.2742 0.3899
C 0.0294 -2.3559 -0.0367
H -1.9100 1.8949 1.6475
H -1.9780 -2.0907 0.6887
O 2.3386 1.6273 -0.8243
C -1.7922 2.3427 0.6663
C 1.1624 -1.6702 -0.4354
C 1.1448 -0.2859 -0.4127
O 3.3134 -0.2746 -1.1824
N 2.3556 0.4035 -0.8381
H -0.0060 -3.4340 -0.0381
H -1.9393 3.4194 0.7263
C -1.0664 -1.6046 0.3664
H -2.5077 1.9060 -0.0227
C -0.0054 0.4113 0.0075
S -0.1081 2.1567 0.0621
SMILES: CSc1ncccc1[N+](=O)[O-]